Enthalpies of homolysis (computed, isolated molecules, 298.15 K, ±0.4 kcal/mol)

C#Cc1nnns1:

bond: radicals formed, enthalpy of homolysis (kcal/mol)
C-H: [C]#Cc1nnns1 + [H], 134.9
C-C: [C]#C + [c]1nnns1, 139.5

COCCC=[N+]=[N-]:

C-C: [CH2]OC + [CH2]C=[N+]=[N-], 68.6
C-H: COC[CH]C=[N+]=[N-] + [H], 74.8
C-O: [CH3] + [N-]=[N+]=CCC[O], 84.3
C-O: C[O] + [CH2]CC=[N+]=[N-], 86.5
C-C: [CH2]COC + [CH]=[N+]=[N-], 86.8
C-H: CO[CH]CC=[N+]=[N-] + [H], 95.2
C-H: COCC[C]=[N+]=[N-] + [H], 95.6
C-H: [CH2]OCCC=[N+]=[N-] + [H], 96.5

CC(=O)OCS(C)(=O)=O:

C-S: [CH2]OC(C)=O + C[S](=O)=O, 67.0
C-S: CC(=O)OC[S](=O)=O + [CH3], 71.6
C-O: CC([O])=O + [CH2]S(C)(=O)=O, 87.2
C-C: [CH3] + CS(=O)(=O)CO[C]=O, 96.0
C-H: [CH2]C(=O)OCS(C)(=O)=O + [H], 98.7
C-O: C[C]=O + CS(=O)(=O)C[O], 99.7
C-H: CC(=O)O[CH]S(C)(=O)=O + [H], 99.8
C-H: [CH2]S(=O)(=O)COC(C)=O + [H], 104.3

C=C(C)CCN=O:

C-N: [CH2]CC(=C)C + [N]=O, 39.8
C-C: [CH2]C(=C)C + [CH2]N=O, 46.6
C-H: C=C(C)C[CH]N=O + [H], 68.2
C-H: C=C(C)[CH]CN=O + [H], 86.6
C-H: [CH2]C(=C)CCN=O + [H], 88.1
C-C: C=[C]C + [CH2]CN=O, 96.8
C-C: C=[C]CCN=O + [CH3], 99.1
C-H: [CH]=C(C)CCN=O + [H], 111.6

C#CC1CCNC(=O)C1:

C-H: C#C[C]1CCNC(=O)C1 + [H], 87.1
C-H: C#CC1C[CH]NC(=O)C1 + [H], 90.9
C-H: C#CC1[CH]C(=O)NCC1 + [H], 95.3
C-H: C#CC1[CH]CNC(=O)C1 + [H], 100.7
N-H: C#CC1CC[N]C(=O)C1 + [H], 107.9
C-C: [C]#C + O=C1C[CH]CCN1, 123.4
C-H: [C]#CC1CCNC(=O)C1 + [H], 133.3

C[Si](C)(C)CP:

C-P: [CH2][Si](C)(C)C + [PH2], 70.7
P-H: C[Si](C)(C)C[PH] + [H], 79.7
C-Si: C[Si](C)C + [CH2]P, 88.7
C-Si: [CH3] + C[Si](C)CP, 92.1
C-H: C[Si](C)(C)[CH]P + [H], 94.1
C-H: [CH2][Si](C)(C)CP + [H], 101.2

CC(N=[N+]=[N-])S(C)(=O)=O:

C-S: C[CH]N=[N+]=[N-] + C[S](=O)=O, 61.8
C-S: CC(N=[N+]=[N-])[S](=O)=O + [CH3], 71.5
C-N: C[CH]S(C)(=O)=O + [N]=[N+]=[N-], 72.2
C-C: [CH3] + CS(=O)(=O)[CH]N=[N+]=[N-], 84.7
C-H: C[C](N=[N+]=[N-])S(C)(=O)=O + [H], 91.8
C-H: [CH2]C(N=[N+]=[N-])S(C)(=O)=O + [H], 102.1
C-H: [CH2]S(=O)(=O)C(C)N=[N+]=[N-] + [H], 104.7

CCC1=NNCC1:

C-C: [CH3] + [CH2]C1=NNCC1, 73.2
C-H: CCC1=NNC[CH]1 + [H], 82.2
C-H: C[CH]C1=NNCC1 + [H], 82.8
N-H: CCC1=N[N]CC1 + [H], 86.0
C-H: CCC1=NN[CH]C1 + [H], 90.0
C-H: [CH2]CC1=NNCC1 + [H], 101.9
C-C: [CH2]C + [C]1=NNCC1, 104.2